## Geometry and vibrations, calculated (gas phase, Å, at the energy minimum)

### O=C[C@@H](c1nnco1)[C@H](O)C[C@@H]1CO1, C8H10N2O4

24
C8H10N2O4
O -3.036 1.560 1.085
C -2.325 0.611 1.290
C -0.983 0.448 0.584
C -0.029 -0.328 1.413
N 0.163 -1.605 1.416
N 1.142 -1.858 2.387
C 1.434 -0.707 2.878
O 0.738 0.313 2.326
C -1.252 -0.249 -0.769
O -1.897 -1.489 -0.577
C 0.001 -0.406 -1.626
C 0.727 0.884 -1.852
C 2.182 0.925 -1.979
O 1.550 1.330 -0.760
H -2.625 -0.201 1.971
H -0.577 1.443 0.411
H 2.145 -0.477 3.649
H -1.971 0.383 -1.293
H -1.300 -2.043 -0.055
H 0.678 -1.118 -1.153
H -0.312 -0.828 -2.582
H 0.161 1.687 -2.315
H 2.736 -0.002 -1.915
H 2.651 1.727 -2.533

Frequencies (harmonic, cm-1): 35, 49, 53, 83, 92, 127, 170, 184, 216, 281, 304, 372, 384, 444, 484, 528, 581, 603, 656, 746, 789, 817, 852, 861, 878, 952, 966, 968, 991, 1011, 1037, 1063, 1090, 1094, 1126, 1135, 1145, 1164, 1180, 1205, 1240, 1260, 1270, 1286, 1305, 1345, 1390, 1404, 1428, 1458, 1466, 1482, 1535, 1561, 1611, 1781, 2968, 3051, 3066, 3103, 3109, 3116, 3128, 3213, 3302, 3716
Zero-point energy: 116.2 kcal/mol
Entropy at 298.15 K (vibrations below 60 cm^-1 counted as 60): 480.4 J/(mol K)
Rotational constants (GHz): 0.747, 0.668, 0.486

### O=C[C@@]1(B(O)O)CS1, C3H5BO3S

13
C3H5BO3S
O 2.031 0.353 -1.505
C 0.861 0.066 -1.430
C 0.034 0.244 -0.191
B -0.771 -0.994 0.392
O -0.316 -2.267 0.258
O -1.918 -0.816 1.080
C 0.523 1.281 0.755
S -0.877 1.833 -0.251
H 0.325 -0.360 -2.294
H 0.535 -2.345 -0.172
H -2.202 0.104 1.042
H 0.306 1.157 1.806
H 1.468 1.745 0.510

Frequencies (harmonic, cm-1): 53, 66, 168, 189, 249, 269, 348, 383, 515, 553, 625, 655, 677, 751, 786, 933, 950, 1009, 1024, 1050, 1086, 1163, 1247, 1369, 1417, 1468, 1483, 1758, 2958, 3136, 3236, 3776, 3895
Zero-point energy: 56.1 kcal/mol
Entropy at 298.15 K (vibrations below 60 cm^-1 counted as 60): 384.3 J/(mol K)
Rotational constants (GHz): 2.120, 1.641, 1.056

### O=CC1(Br)CCCCC1, C7H11BrO

20
C7H11BrO
O 1.525 -0.961 2.712
C 1.750 -0.188 1.817
C 0.708 0.261 0.813
Br 0.728 2.226 1.035
C -0.676 -0.280 1.116
C -1.695 0.105 0.050
C -1.222 -0.303 -1.341
C 0.140 0.307 -1.656
C 1.168 -0.083 -0.600
H 2.756 0.238 1.656
H -0.987 0.043 2.108
H -0.577 -1.369 1.158
H -1.858 1.184 0.077
H -2.650 -0.368 0.281
H -1.149 -1.394 -1.392
H -1.951 0.002 -2.092
H 0.491 -0.021 -2.635
H 0.056 1.395 -1.691
H 1.309 -1.170 -0.621
H 2.137 0.376 -0.798

Frequencies (harmonic, cm-1): 76, 118, 166, 214, 251, 292, 322, 364, 385, 458, 479, 529, 691, 791, 796, 863, 873, 920, 939, 977, 1012, 1052, 1090, 1109, 1140, 1154, 1176, 1249, 1277, 1303, 1313, 1361, 1376, 1390, 1391, 1396, 1414, 1473, 1484, 1493, 1496, 1508, 1776, 2948, 3010, 3020, 3034, 3043, 3045, 3083, 3084, 3091, 3095, 3107
Zero-point energy: 106.5 kcal/mol
Entropy at 298.15 K (vibrations below 60 cm^-1 counted as 60): 393.9 J/(mol K)
Rotational constants (GHz): 1.368, 1.038, 0.782